Distorted molecules, calculated forces (nN, ±0.014) and positions (pm). Atoms in the order of the SMILES, hydrogens last

# COC(=O)CCCOS(=O)(=O)O

Energy above the relaxed shape: 338 zJ

C1: force (-0.031, -0.344, -0.103); at (-146.4, -176.9, -172.3)
O2: force (-2.571, -1.542, -0.732); at (-10.8, -131.9, -153.9)
C3: force (-2.081, -3.335, -0.461); at (2.4, -1.5, -135.6)
O4: force (1.327, 0.185, 0.244); at (-90.1, 76.6, -147.0)
C5: force (0.737, 16.444, 0.793); at (142.2, 4.2, -101.0)
C6: force (0.618, -3.927, 2.350); at (190.6, -22.3, 32.8)
C7: force (-0.327, 0.194, -0.495); at (113.3, 31.2, 151.2)
O8: force (0.062, -0.034, -0.021); at (-23.7, -12.5, 134.8)
S9: force (-0.055, 0.146, -0.059); at (-138.1, 85.7, 181.8)
O10: force (0.010, -0.026, 0.007); at (-109.0, 135.0, 310.9)
O11: force (0.023, -0.015, 0.000); at (-257.5, 16.2, 152.2)
O12: force (-0.042, -0.069, 0.033); at (-118.6, 206.4, 84.7)
H13: force (-0.009, 0.009, -0.020); at (-188.4, -133.0, -262.3)
H14: force (-0.077, -0.010, -0.006); at (-139.7, -284.6, -181.3)
H15: force (0.010, 0.011, 0.007); at (-206.1, -148.4, -86.0)
H16: force (1.841, -1.929, -2.436); at (208.4, 0.7, -180.3)
H17: force (-0.068, -5.069, -0.324); at (148.9, 145.5, -98.5)
H18: force (-0.120, 0.089, -0.460); at (295.8, 2.6, 47.2)
H19: force (0.614, -0.865, 1.804); at (182.5, -130.9, 30.0)
H20: force (0.104, -0.038, -0.108); at (149.9, -8.8, 245.4)
H21: force (-0.006, 0.060, -0.088); at (116.3, 140.0, 155.0)
H22: force (0.039, 0.063, 0.078); at (-123.5, 174.5, -8.5)

# Cl/C=C\c1ccncc1

Energy above the relaxed shape: 1355 zJ

Cl1: force (-0.881, -0.831, 0.389); at (-1.6, -176.6, 274.4)
C2: force (2.891, -0.237, 6.111); at (2.3, -5.7, 267.9)
C3: force (-9.468, -30.338, -6.206); at (24.3, 59.5, 156.5)
C4: force (-9.937, -10.456, 11.615); at (19.2, 12.0, 15.3)
C5: force (16.142, 20.529, -10.179); at (-77.2, -113.9, -24.4)
C6: force (-12.255, -9.403, -5.944); at (-47.2, -119.0, -156.1)
N7: force (9.771, 8.128, 1.594); at (-45.0, -34.3, -257.1)
C8: force (-8.777, -8.275, -1.205); at (44.8, 85.0, -209.8)
C9: force (9.491, 13.708, -9.249); at (46.9, 97.6, -72.5)
H10: force (-1.888, -1.458, -4.565); at (32.7, 39.9, 375.7)
H11: force (10.007, 32.417, 3.666); at (49.7, 136.5, 166.1)
H12: force (-6.390, -12.963, 12.131); at (-107.6, -172.8, 34.9)
H13: force (3.248, 1.758, 2.493); at (-118.0, -207.8, -210.0)
H14: force (0.817, 1.974, -1.397); at (62.5, 155.2, -284.1)
H15: force (-2.772, -4.551, 0.741); at (110.2, 204.0, -52.7)

# CN(C)[C@@H](O)/C=C\[S@](C)=O

Energy above the relaxed shape: 96 zJ

C1: force (0.160, 0.024, -0.155); at (-220.4, 84.0, -11.0)
N2: force (-1.821, 0.889, 0.590); at (-122.4, 111.7, 93.3)
C3: force (13.048, -9.139, -1.860); at (-187.9, 86.0, 226.1)
C4: force (-0.494, -0.107, 0.827); at (2.8, 44.4, 70.4)
O5: force (0.020, -0.047, 0.004); at (-16.3, -95.4, 56.6)
C6: force (-0.050, 0.027, -0.053); at (70.5, 105.5, -50.2)
C7: force (-0.050, 0.021, 0.070); at (174.4, 57.8, -119.3)
S8: force (0.028, -0.010, -0.034); at (272.8, -85.9, -84.2)
C9: force (-0.018, 0.016, 0.005); at (186.6, -198.3, -194.9)
O10: force (0.000, -0.005, 0.034); at (247.0, -134.6, 54.3)
H11: force (-0.013, 0.003, -0.004); at (-252.3, -20.8, -11.5)
H12: force (0.005, -0.003, -0.048); at (-307.5, 147.2, 5.2)
H13: force (-0.052, -0.014, -0.051); at (-178.8, 107.5, -108.9)
H14: force (-7.986, 5.813, 1.398); at (-265.1, 140.4, 241.9)
H15: force (-2.151, 0.333, -0.867); at (-103.4, 100.5, 300.9)
H16: force (-0.636, 2.215, 0.138); at (-206.3, -26.7, 231.8)
H17: force (0.020, -0.007, 0.018); at (65.7, 63.6, 158.0)
H18: force (-0.008, -0.007, -0.005); at (70.6, -135.6, 74.0)
H19: force (-0.003, 0.010, 0.001); at (31.0, 201.5, -81.1)
H20: force (-0.008, 0.003, -0.004); at (215.0, 113.7, -202.8)
H21: force (-0.009, -0.005, 0.006); at (194.3, -160.0, -296.5)
H22: force (0.029, -0.004, -0.006); at (82.7, -204.4, -162.8)
H23: force (-0.011, -0.003, -0.002); at (236.6, -294.5, -186.9)

# C[S@@](=O)c1ccc(-c2ccncc2)s1

Energy above the relaxed shape: 67 zJ

C1: force (-0.085, 0.103, 0.191); at (178.0, -277.2, -279.2)
S2: force (-1.546, 0.911, 0.646); at (204.7, -103.4, -316.8)
O3: force (0.253, -0.130, -0.424); at (137.8, -77.4, -445.9)
C4: force (11.620, -6.177, 2.354); at (85.6, -33.9, -194.8)
C5: force (-8.209, 4.267, -2.495); at (-23.2, 23.0, -221.3)
C6: force (-0.721, 0.522, 1.059); at (-87.7, 70.8, -104.3)
C7: force (-0.355, 0.180, -0.011); at (-17.1, 45.8, 10.7)
C8: force (-0.168, 0.070, -0.056); at (-53.0, 81.0, 148.1)
C9: force (0.024, 0.021, 0.059); at (-186.2, 103.0, 183.6)
C10: force (-0.040, -0.010, -0.007); at (-216.4, 138.2, 314.3)
N11: force (0.060, -0.024, -0.012); at (-125.3, 151.7, 411.2)
C12: force (-0.053, 0.038, 0.026); at (1.8, 129.4, 376.7)
C13: force (0.004, -0.032, -0.030); at (42.7, 94.8, 248.6)
S14: force (-0.606, 0.167, -1.256); at (130.4, -37.2, -24.5)
H15: force (0.011, 0.050, -0.003); at (237.7, -333.9, -350.3)
H16: force (-0.023, -0.043, -0.010); at (72.2, -298.7, -291.4)
H17: force (-0.022, -0.003, -0.027); at (211.1, -297.4, -177.3)
H18: force (-0.176, 0.089, -0.040); at (-59.3, 33.4, -322.5)
H19: force (-0.015, 0.011, 0.039); at (-181.5, 124.1, -105.1)
H20: force (0.004, -0.006, -0.003); at (-265.6, 91.6, 111.2)
H21: force (0.020, 0.000, -0.002); at (-319.3, 155.8, 343.2)
H22: force (0.007, -0.002, 0.017); at (75.0, 140.6, 455.5)
H23: force (0.020, -0.008, -0.013); at (147.8, 80.6, 227.8)